# Bond lengths and angles of O=C(N[C@@H](O)N1CC[C@H](/C=N\O)C1)c1ccc2ncnnc2c1 (computed, isolated molecules, atoms numbered as in the SMILES, hydrogens last)

bond     length (Å)
O1=C2    1.227
C2-N3    1.350
N3-C4    1.458
C4-O5    1.401
C4-N6    1.424
N6-C7    1.463
C7-C8    1.534
C8-C9    1.547
C9-C10   1.499
C10=N11  1.276
N11-O12  1.407
C9-C13   1.535
C2-C14   1.496
C14:C15  1.423
C15:C16  1.367
C16:C17  1.416
C17:N18  1.354
N18:C19  1.310
C19:N20  1.365
N20:N21  1.298
N21:C22  1.361
C22:C23  1.415
C13-N6   1.465
C23:C14  1.371
C22:C17  1.409

angle      value (degrees)
O1-C2-N3   122.0
O1-C2-C14  121.0
N3-C2-C14  117.0
C2-N3-C4   119.7
N3-C4-O5   110.3
N3-C4-N6   107.5
O5-C4-N6   111.9
C4-N6-C7   114.2
C4-N6-C13  116.0
C7-N6-C13  104.2
N6-C7-C8   103.1
C7-C8-C9   105.0
C8-C9-C10  112.1
C8-C9-C13  103.5